Reaction enthalpies from bond strengths (calculated, gas phase, 298.15 K, bond dissociation enthalpies in kJ/mol, ±2 kJ/mol)

CC(C)C1C=COC=C1 + hydrogen peroxide (OO) → water (O) + CC(CO)C1C=COC=C1: ΔH -255.9 kJ/mol
  broken: H-C in CC(C)C1C=COC=C1 424.4, O-O in hydrogen peroxide (OO) 209.5
  formed: H-O in water (O) 496.4, C-O in CC(CO)C1C=COC=C1 393.4